## Conformers (computed, gas phase, atoms numbered as in the SMILES, hydrogens last, ±0.4 kJ/mol)

### O=[N+]([O-])c1ccc([C@H]2CC[C@@H](CCl)C2)cc1

conformer,shape,relative energy (kJ/mol)
1,O1-N2-C4-C5 0°; C6-C7-C8-C9 -59°; C10-C11-C12-Cl13 57°,0.00
2,O1-N2-C4-C5 1°; C6-C7-C8-C9 -54°; C10-C11-C12-Cl13 -63°,3.89
3,O1-N2-C4-C5 179°; C6-C7-C8-C9 -50°; C10-C11-C12-Cl13 -65°,4.05
4,O1-N2-C4-C5 0°; C6-C7-C8-C9 131°; C10-C11-C12-Cl13 -179°,4.15
5,O1-N2-C4-C5 -1°; C6-C7-C8-C9 48°; C10-C11-C12-Cl13 -178°,5.61

### NC(=O)[C@H](N)[C@H]1CCNc2c1ccnc2Cl

conformer,shape,relative energy (kJ/mol)
1,H17-N1-C2-O3 7°; N1-C2-C4-N5 -12°; C2-C4-N5-H20 -80°; C2-C4-C6-C7 59°,0.00
2,H17-N1-C2-O3 -173°; N1-C2-C4-N5 8°; C2-C4-N5-H20 -162°; C2-C4-C6-C7 59°,1.08
3,H17-N1-C2-O3 -3°; N1-C2-C4-N5 11°; C2-C4-N5-H20 76°; C2-C4-C6-C7 56°,2.52
4,H17-N1-C2-O3 11°; N1-C2-C4-N5 -132°; C2-C4-N5-H20 68°; C2-C4-C6-C7 -180°,4.27
5,H17-N1-C2-O3 171°; N1-C2-C4-N5 -3°; C2-C4-N5-H20 -98°; C2-C4-C6-C7 50°,6.37